Fish of single atoms of Si, Si15, computed

Start (Å):
Si (5.69, -0.01, 0.02); Si (3.93, 0.89, 0.07); Si (2.14, 1.74, -0.02); Si (0.38, 2.76, -0.07); Si (-1.26, 1.64, -0.07); Si (-2.61, 0.45, -0.04); Si (-4.25, -0.91, -0.07); Si (-5.70, -2.02, 0.03); Si (-5.59, 0.02, 0.01); Si (-5.66, 1.88, 0.06); Si (-4.28, 0.80, -0.00); Si (-1.22, -1.75, 0.02); Si (0.44, -2.72, -0.04); Si (2.11, -1.78, -0.11); Si (3.82, -0.92, 0.06)

Relaxed: Si15
Energy released: 1078 kcal/mol, ±2%

Spring of single atoms of Be and O, Be13O12

Start (Å):
Be 2.48 -0.06 -0.01
O 1.93 1.34 0.27
O 0.62 2.36 0.66
O -0.86 2.11 0.90
O -2.09 1.21 1.39
Be -2.25 -0.17 1.73
Be -1.71 -1.65 2.04
Be -0.49 -2.28 2.29
Be 1.02 -2.10 2.61
Be 2.16 -1.09 2.93
O 2.30 0.37 3.15
O 1.70 1.81 3.59
Be 0.28 2.34 3.90
Be -1.28 2.01 4.27
O -2.27 0.83 4.43
Be -2.39 -0.60 4.93
O -1.45 -1.87 5.17
Be -0.03 -2.42 5.51
Be 1.45 -1.87 5.87
O 2.33 -0.64 6.07
Be 2.34 0.93 6.40
Be 1.40 2.07 6.73
O -0.16 2.30 6.97
O -1.62 1.75 7.49
O -2.35 0.39 7.91

Relaxed: Be12O10 and BeO2
Energy released: 5483 kJ/mol, ±2%

Heated to 2200 K, 1.5 ps at each temperature: Be13O12

Stick-man of single atoms of O, O19

Start (Å):
O 1.26 0.07 -0.06
O 0.68 1.17 0.01
O -0.58 1.24 -0.02
O -1.30 0.00 -0.05
O -0.73 -1.12 -0.05
O 0.59 -1.16 -0.02
O 0.05 -2.70 -0.11
O -0.05 -3.98 0.01
O -0.05 -5.24 0.11
O -3.10 -0.38 -0.08
O -1.90 -1.23 -0.06
O 2.06 -0.88 -0.06
O 3.06 0.02 0.01
O -2.21 -8.77 0.01
O -1.65 -7.85 0.08
O -0.89 -6.79 0.00
O 1.02 -6.75 0.04
O 1.59 -7.75 -0.06
O 2.26 -8.82 -0.07

Relaxed: 3 O3 and 5 O2 (oxygen)
Energy released: 5237 kJ/mol, ±2%

Heated to 2200 K, 1.5 ps at each temperature: 2 O3, 6 O2 and O